Bonds broken and formed, computed (gas phase, 298.15 K, bond dissociation enthalpies in kcal/mol, from a machine-learned potential, ±0.5 kcal/mol)

FCc1cnn[nH]1 + S → Sc1cnn[nH]1 + CF
Broken: C-C in FCc1cnn[nH]1 111.2, S-H in S 90.9
Formed: C-S in Sc1cnn[nH]1 95.0, C-H in CF 101.0
ΔH = 202.1 - 196.0 = 6.1 kcal/mol